Computed tautomers (isolated molecules, 298.15 K, ±1.9 kJ/mol)

tautomer A: tautomer B, ΔH (A to B) (kJ/mol), ΔG (A to B) (kJ/mol), B at equilibrium (%)
C=CCC1C(=O)OCC1F: C=CCC1=C(O)OCC1F, 80.9, 81.5, <1